Calculated reaction energies (gas phase, 298.15 K, machine-learned potential, ±0.7 kcal/mol)

reaction: ΔH (kcal/mol) | ΔG (kcal/mol)
Clc1ccc(C2COOO2)cc1 + ClCl (chlorine) → Clc1ccc(C2(Cl)COOO2)cc1 + Cl (hydrogen chloride): -29.9 | -28.8
Clc1ccc(C2COOO2)cc1 + ClCl (chlorine) → Clc1ccc(C2COOO2)cc1Cl + Cl (hydrogen chloride): -26.9 | -26.3
Clc1ccc(C2COOO2)cc1 + O[N+](=O)[O-] (nitric acid) → O=[N+]([O-])c1cc(C2COOO2)ccc1Cl + O (water): -22.6 | -21.1
Clc1ccc(C2COOO2)cc1 + ClCl (chlorine) → Clc1ccc(C2OOOC2Cl)cc1 + Cl (hydrogen chloride): -31.1 | -30.2
FC(F)(F)C1COOO1 + C (methane) → CC1COOO1 + FC(F)F (fluoroform): 2.5 | 0.7
FC(F)(F)C1COOO1 + ClCl (chlorine) → FC(F)(F)C1(Cl)COOO1 + Cl (hydrogen chloride): -26.5 | -25.6
FC(F)(F)C1COOO1 + ClCl (chlorine) → FC(F)(F)C1OOOC1Cl + Cl (hydrogen chloride): -27.8 | -27.3
FC(F)(F)OC1COOO1 + ClCl (chlorine) → FC(F)(F)OC1(Cl)COOO1 + Cl (hydrogen chloride): -22.2 | -21.4
FC(F)(F)OC1COOO1 + ClCl (chlorine) → FC(F)(F)OC1OOOC1Cl + Cl (hydrogen chloride): -25.1 | -24.8